A distorted molecule, calculated positions (Å), displacements from the relaxed shape (Å), forces (eV/Å, ±0.009) and work on the way back, half of force times distance (eV). Atoms in the order of the SMILES, hydrogens last

# O=C(/C=C/c1ccccc1)OCC(F)(F)F

Positions:
O1 1.862 -1.034 -1.630
C2 1.643 -0.714 -0.586
C3 0.452 0.028 -0.032
C4 -0.699 -0.039 -0.670
C5 -1.982 0.627 -0.418
C6 -2.303 0.829 0.696
C7 -3.482 1.309 1.180
C8 -4.721 1.402 0.277
C9 -4.199 0.785 -1.097
C10 -3.031 0.323 -1.381
O11 2.622 -0.540 0.316
C12 4.042 -1.201 -0.135
C13 4.808 -0.999 0.981
F14 6.114 -1.531 0.660
F15 5.118 0.157 1.382
F16 4.457 -1.747 2.071
H17 0.347 0.178 1.010
H18 -0.472 -0.660 -1.781
H19 -1.404 0.898 1.532
H20 -3.760 1.894 2.167
H21 -5.513 1.636 0.366
H22 -5.065 0.780 -1.726
H23 -2.704 -0.016 -2.262
H24 4.366 -0.591 -1.016
H25 3.835 -2.111 -0.292

Displacements:
O1 0.023 0.068 0.047
C2 -0.032 -0.056 -0.017
C3 0.023 0.141 -0.020
C4 -0.024 0.048 0.102
C5 0.010 0.214 -0.031
C6 -0.033 -0.092 -0.192
C7 0.058 -0.072 -0.019
C8 -0.165 0.059 0.032
C9 0.094 -0.057 -0.074
C10 -0.011 -0.056 -0.047
O11 -0.049 0.064 -0.032
C12 0.135 -0.089 -0.014
C13 -0.078 0.000 -0.040
F14 0.037 -0.073 0.036
F15 0.071 -0.104 -0.038
F16 -0.047 -0.033 -0.007
H17 -0.117 -0.071 0.005
H18 0.112 -0.183 -0.001
H19 0.090 -0.058 -0.106
H20 -0.019 0.123 -0.020
H21 0.031 -0.065 -0.127
H22 0.009 -0.029 0.042
H23 0.109 -0.003 0.060
H24 0.090 -0.057 -0.051
H25 0.015 0.045 0.121

Forces:
O1 0.783 -3.777 -9.215
C2 -1.059 5.132 8.095
C3 -0.352 -1.978 0.584
C4 1.196 -1.153 -5.692
C5 3.224 -6.908 -14.524
C6 0.464 4.834 17.750
C7 -8.527 3.405 0.494
C8 26.129 -8.513 -3.833
C9 -7.393 2.789 3.530
C10 3.460 2.018 2.596
O11 3.195 -1.537 0.947
C12 -4.665 8.487 -2.622
C13 6.025 -3.216 4.651
F14 -1.571 0.008 -0.238
F15 -0.699 2.911 0.535
F16 -0.420 0.673 -1.058
H17 0.957 0.901 1.031
H18 -1.328 2.063 2.884
H19 -2.290 -0.296 -1.866
H20 1.627 -1.853 -1.541
H21 -18.016 5.634 2.524
H22 0.012 -0.521 -1.058
H23 0.605 -1.399 -3.325
H24 -0.154 -0.901 0.851
H25 -1.203 -6.803 -1.502

Work:
O1 0.336
C2 0.196
C3 0.149
C4 0.332
C5 0.498
C6 1.934
C7 0.375
C8 2.468
C9 0.558
C10 0.137
O11 0.143
C12 0.674
C13 0.328
F14 0.034
F15 0.186
F16 -0.002
H17 0.085
H18 0.265
H19 -0.004
H20 0.114
H21 0.623
H22 0.015
H23 0.065
H24 0.003
H25 0.253

Sum of the work: 9.762 eV. Energy above the relaxed shape: 9.449 eV